## Computed enthalpies of isomers (isolated molecules, 298.15 K)

### C14H21F3N4O (±0.9 kcal/mol)

isomer,enthalpy above the lowest of these (kcal/mol)
CC(C)(C)N1C[C@@H](OC(F)(F)F)c2cncnc2C[C@H]1CN,0.0
CN(C)[C@@H]1CC[C@@H](CCc2nccnn2)[C@@H](OC(F)(F)F)C1,19.5

### C11H20O3S (±0.2 kcal/mol)

isomer,enthalpy above the lowest of these (kcal/mol)
CS(=O)(=O)[C@@H]1CCC[C@@H]2OCC[C@H]2CC1,0.0
CS(=O)(=O)[C@@H]1CCC[C@@H]2OCC[C@@H]2CC1,0.2
CS(=O)(=O)[C@@H]1CCC[C@H]2OCC[C@@H]2CC1,1.1
CS(=O)(=O)[C@@H]1CCC[C@H]2OCC[C@H]2CC1,3.4